Conformers (computed, gas phase, atoms numbered as in the SMILES, hydrogens last, machine-learned potential, ±0.4 kJ/mol)

CC(=O)C/C=C(/C)Oc1ccccc1:

{"conformer": "1", "shape": "C1-C2-C4-C5 155°; C2-C4-C5-C6 -105°; C5-C6-O8-C9 71°; C6-O8-C9-C10 -167°", "relative_energy_kj_per_mol": 0.00}
{"conformer": "2", "shape": "C1-C2-C4-C5 166°; C2-C4-C5-C6 -110°; C5-C6-O8-C9 83°; C6-O8-C9-C10 177°", "relative_energy_kj_per_mol": 0.69}
{"conformer": "3", "shape": "C1-C2-C4-C5 176°; C2-C4-C5-C6 -110°; C5-C6-O8-C9 99°; C6-O8-C9-C10 -19°", "relative_energy_kj_per_mol": 1.07}
{"conformer": "4", "shape": "C1-C2-C4-C5 -178°; C2-C4-C5-C6 -111°; C5-C6-O8-C9 103°; C6-O8-C9-C10 159°", "relative_energy_kj_per_mol": 1.21}
{"conformer": "5", "shape": "C1-C2-C4-C5 175°; C2-C4-C5-C6 108°; C5-C6-O8-C9 -106°; C6-O8-C9-C10 -157°", "relative_energy_kj_per_mol": 1.35}

C[C@H](O)CCC(N)=O:

{"conformer": "1", "shape": "C1-C2-O3-H13 161°; C1-C2-C4-C5 166°; C2-C4-C5-C6 50°; C4-C5-C6-N7 99°; C5-C6-N7-H18 4°; hydrogen bond O3-H···O8 2.02 Å", "relative_energy_kj_per_mol": 0.00}
{"conformer": "2", "shape": "C1-C2-O3-H13 -175°; C1-C2-C4-C5 -165°; C2-C4-C5-C6 -76°; C4-C5-C6-N7 -118°; C5-C6-N7-H18 179°; hydrogen bond O3-H···O8 1.83 Å", "relative_energy_kj_per_mol": 2.79}
{"conformer": "3", "shape": "C1-C2-O3-H13 -55°; C1-C2-C4-C5 173°; C2-C4-C5-C6 57°; C4-C5-C6-N7 -95°; C5-C6-N7-H18 170°; hydrogen bond N7-H···O3 2.29 Å", "relative_energy_kj_per_mol": 4.81}
{"conformer": "4", "shape": "C1-C2-O3-H13 -75°; C1-C2-C4-C5 44°; C2-C4-C5-C6 70°; C4-C5-C6-N7 141°; C5-C6-N7-H18 0°; hydrogen bond O3-H···O8 1.83 Å", "relative_energy_kj_per_mol": 5.98}
{"conformer": "5", "shape": "C1-C2-O3-H13 -54°; C1-C2-C4-C5 -177°; C2-C4-C5-C6 68°; C4-C5-C6-N7 -148°; C5-C6-N7-H18 177°", "relative_energy_kj_per_mol": 7.70}

COC(=O)/C=C/C=C/C(C)(C)C:

{"conformer": "1", "shape": "C1-O2-C3-O4 0°; O2-C3-C5-C6 -180°; C5-C6-C7-C8 180°; C7-C8-C9-C10 0°", "relative_energy_kj_per_mol": 0.00}
{"conformer": "2", "shape": "C1-O2-C3-O4 0°; O2-C3-C5-C6 0°; C5-C6-C7-C8 -180°; C7-C8-C9-C10 0°", "relative_energy_kj_per_mol": 2.56}
{"conformer": "3", "shape": "C1-O2-C3-O4 1°; O2-C3-C5-C6 -180°; C5-C6-C7-C8 30°; C7-C8-C9-C10 0°", "relative_energy_kj_per_mol": 13.35}

COC(=O)/C=C/C=C\C(C)(C)C:

{"conformer": "1", "shape": "C1-O2-C3-O4 0°; O2-C3-C5-C6 180°; C5-C6-C7-C8 180°; C7-C8-C9-C10 -62°", "relative_energy_kj_per_mol": 0.00}
{"conformer": "2", "shape": "C1-O2-C3-O4 0°; O2-C3-C5-C6 -180°; C5-C6-C7-C8 180°; C7-C8-C9-C10 0°", "relative_energy_kj_per_mol": 1.18}
{"conformer": "3", "shape": "C1-O2-C3-O4 0°; O2-C3-C5-C6 0°; C5-C6-C7-C8 -180°; C7-C8-C9-C10 -62°", "relative_energy_kj_per_mol": 2.88}
{"conformer": "4", "shape": "C1-O2-C3-O4 0°; O2-C3-C5-C6 0°; C5-C6-C7-C8 180°; C7-C8-C9-C10 0°", "relative_energy_kj_per_mol": 3.95}

COC(=O)/C=C\C=C/C(C)(C)C:

{"conformer": "1", "shape": "C1-O2-C3-O4 0°; O2-C3-C5-C6 180°; C5-C6-C7-C8 180°; C7-C8-C9-C10 180°", "relative_energy_kj_per_mol": 0.00}
{"conformer": "2", "shape": "C1-O2-C3-O4 0°; O2-C3-C5-C6 -179°; C5-C6-C7-C8 -179°; C7-C8-C9-C10 -1°", "relative_energy_kj_per_mol": 1.50}
{"conformer": "3", "shape": "C1-O2-C3-O4 0°; O2-C3-C5-C6 -1°; C5-C6-C7-C8 -179°; C7-C8-C9-C10 -62°", "relative_energy_kj_per_mol": 6.69}
{"conformer": "4", "shape": "C1-O2-C3-O4 0°; O2-C3-C5-C6 3°; C5-C6-C7-C8 -178°; C7-C8-C9-C10 -123°", "relative_energy_kj_per_mol": 8.57}

COC(=O)/C=C\C=C\C(C)(C)C:

{"conformer": "1", "shape": "C1-O2-C3-O4 0°; O2-C3-C5-C6 180°; C5-C6-C7-C8 -180°; C7-C8-C9-C10 0°", "relative_energy_kj_per_mol": 0.00}
{"conformer": "2", "shape": "C1-O2-C3-O4 0°; O2-C3-C5-C6 -1°; C5-C6-C7-C8 -180°; C7-C8-C9-C10 -121°", "relative_energy_kj_per_mol": 6.95}
{"conformer": "3", "shape": "C1-O2-C3-O4 0°; O2-C3-C5-C6 -167°; C5-C6-C7-C8 -36°; C7-C8-C9-C10 122°", "relative_energy_kj_per_mol": 25.07}
{"conformer": "4", "shape": "C1-O2-C3-O4 -4°; O2-C3-C5-C6 -45°; C5-C6-C7-C8 -42°; C7-C8-C9-C10 3°", "relative_energy_kj_per_mol": 28.47}